Enthalpies of isomers, calculated (gas phase, 298.15 K)

C13H8Cl2N2O (±0.3 kcal/mol)

| isomer | enthalpy above the lowest of these (kcal/mol) |
| --- | --- |
| C#C[C@H]1C[C@H](C#Cc2cnno2)[C@@H](Cl)[C@H]1C#CCl | 0.7 |
| C#C[C@H]1C[C@H](C#Cc2cnno2)[C@H](Cl)[C@@H]1C#CCl | 0.2 |
| C#C[C@H]1C[C@H](C#Cc2cnno2)[C@H](Cl)[C@H]1C#CCl | 0.0 |
| C#C[C@H]1C[C@H](C#Cc2cnno2)[C@@H](Cl)[C@@H]1C#CCl | 0.0 |

C7H8F3N3O (±0.6 kcal/mol)

| isomer | enthalpy above the lowest of these (kcal/mol) |
| --- | --- |
| CN/C=C\c1nn(C(F)(F)F)cc1O | 33.3 |
| CC(=O)c1cn(C(F)(F)F)cc1NN | 29.2 |
| CC[C@H](C(=O)c1c[nH]nn1)C(F)(F)F | 21.9 |
| FC(F)(F)O[C@H]1CNCc2cn[nH]c21 | 18.4 |
| CN(C)c1nccc(OC(F)(F)F)n1 | 1.5 |
| FC(F)(F)O[C@H]1CCNc2nc[nH]c21 | 0.0 |

C5H7ClO3 (±0.19 kcal/mol)

| isomer | enthalpy above the lowest of these (kcal/mol) |
| --- | --- |
| CC(=O)O[C@H]1O[C@@H]1CCl | 0.0 |
| CC(=O)O[C@H]1O[C@H]1CCl | 0.0 |